Computed positions (Å), relaxed molecules. Atoms in no particular order

C1: at (2.50, 1.91, 0.74)
H2: at (-2.19, 1.31, 0.15)
C3: at (-1.49, 0.47, 0.19)
C4: at (-1.08, -2.62, -0.19)
C5: at (-0.71, -1.54, -1.17)
O6: at (-0.16, -3.60, -0.16)
C7: at (-0.09, 0.99, 0.40)
C8: at (0.75, 0.43, 1.36)
O9: at (-2.07, -2.64, 0.50)
F10: at (3.76, 2.36, 0.90)
H11: at (0.38, -0.38, 1.98)
H12: at (-1.78, -0.15, 1.03)
H13: at (2.09, 3.32, -0.82)
C14: at (-1.62, -0.33, -1.11)
H15: at (-1.39, 0.31, -1.96)
H16: at (0.33, -1.27, -0.99)
C17: at (0.40, 2.04, -0.38)
C18: at (2.05, 0.88, 1.53)
H19: at (-0.24, 2.50, -1.12)
H20: at (-0.48, -4.26, 0.47)
H21: at (-0.73, -2.00, -2.16)
H22: at (-2.66, -0.66, -1.22)
C23: at (1.70, 2.51, -0.22)
H24: at (2.71, 0.45, 2.27)

Bonds of each atom but hydrogen, with their lengths:
C1: F10 1.35, C18 1.37, C23 1.39
C3: H2 1.09, C7 1.51, H12 1.08, C14 1.53
C4: C5 1.50, O6 1.34, O9 1.21
C5: C4 1.50, C14 1.52, H16 1.09, H21 1.09
O6: C4 1.34, H20 0.97
C7: C3 1.51, C8 1.39, C17 1.40
C8: C7 1.39, H11 1.09, C18 1.39
O9: C4 1.21
F10: C1 1.35
C14: C3 1.53, C5 1.52, H15 1.09, H22 1.10
C17: C7 1.40, H19 1.08, C23 1.39
C18: C1 1.37, C8 1.39, H24 1.08
C23: C1 1.39, H13 1.08, C17 1.39

Double bond: C4=O9
Aromatic bonds: C1:C18, C1:C23, C7:C8, C7:C17, C8:C18, C17:C23

SMILES: O=C(O)CCCc1ccc(F)cc1

Atoms in the order of the SMILES: O9, C4, O6, C5, C14, C3, C7, C17, C23, C1, F10, C18, C8

O1: at (1.07, 1.00, 0.81)
O2: at (0.13, 1.61, -2.77)
H3: at (-0.13, -0.52, 2.95)
H4: at (1.14, -0.44, -2.73)
C5: at (-0.06, 0.74, -1.96)
H6: at (1.37, -1.13, 2.25)
N7: at (-0.98, 0.84, -0.94)
O8: at (0.54, -0.46, -1.98)
C9: at (0.25, 0.12, 0.96)
H10: at (-0.18, -1.84, 1.78)
C11: at (0.33, -0.92, 2.05)
H12: at (-1.22, 1.80, -0.73)
N13: at (-0.87, 0.03, 0.17)
H14: at (-1.40, -0.82, 0.13)

Bonds of each atom but hydrogen, with their lengths:
O1: C9 1.21
O2: C5 1.20
C5: O2 1.20, N7 1.38, O8 1.34
N7: C5 1.38, H12 1.01, N13 1.38
O8: H4 0.96, C5 1.34
C9: O1 1.21, C11 1.51, N13 1.37
C11: H3 1.09, H6 1.08, C9 1.51, H10 1.09
N13: N7 1.38, C9 1.37, H14 1.00

Double bonds: O1=C9, O2=C5

SMILES: CC(=O)NNC(=O)O

Atoms in the order of the SMILES: C11, C9, O1, N13, N7, C5, O2, O8

H1: at (0.24, -2.39, 1.04)
H2: at (-0.27, 3.37, 1.77)
H3: at (-1.92, -2.28, -0.15)
H4: at (1.32, -0.07, 1.16)
C5: at (-0.03, 0.62, -0.38)
C6: at (-0.26, 3.05, -0.79)
O7: at (0.41, -3.59, -0.64)
H8: at (-1.24, -0.29, 1.16)
H9: at (2.13, 0.57, -0.26)
C10: at (0.23, -2.30, -0.06)
H11: at (-1.11, -1.65, -1.58)
H12: at (2.33, -1.92, -0.15)
H13: at (1.43, -1.43, -1.58)
C14: at (1.28, -0.04, 0.07)
H15: at (0.77, 1.97, 2.03)
C16: at (-0.15, 2.05, 0.09)
H17: at (-2.15, 0.20, -0.26)
C18: at (-1.21, -0.25, 0.06)
H19: at (-0.34, -4.14, -0.40)
H20: at (-0.97, 1.78, 2.06)
H21: at (-0.03, 0.64, -1.47)
C22: at (1.41, -1.45, -0.48)
H23: at (-0.35, 4.07, -0.46)
C24: at (-1.08, -1.67, -0.49)
C25: at (-0.16, 2.31, 1.57)
H26: at (-0.25, 2.86, -1.85)

Bonds of each atom but hydrogen, with their lengths:
C5: C14 1.53, C16 1.51, C18 1.53, H21 1.09
C6: C16 1.34, H23 1.08, H26 1.08
O7: C10 1.43, H19 0.96
C10: H1 1.10, O7 1.43, C22 1.51, C24 1.52
C14: H4 1.09, C5 1.53, H9 1.10, C22 1.52
C16: C5 1.51, C6 1.34, C25 1.50
C18: C5 1.53, H8 1.10, H17 1.09, C24 1.53
C22: C10 1.51, H12 1.08, H13 1.10, C14 1.52
C24: H3 1.09, C10 1.52, H11 1.09, C18 1.53
C25: H2 1.08, H15 1.09, C16 1.50, H20 1.08

Double bond: C6=C16

SMILES: C=C(C)[C@@H]1CC[C@@H](O)CC1

Atoms in the order of the SMILES: C6, C16, C25, C5, C18, C24, C10, O7, C22, C14